# Calculated geometry and vibrations (gas phase, Å, at the energy minimum)

## NS(=O)(=O)c1ncccn1, C4H5N3O2S

Vibrational wavenumbers, cm⁻¹: 9, 109, 177, 243, 302, 311, 348, 396, 446, 518, 530, 584, 633, 673, 773, 805, 822, 897, 1005, 1006, 1014, 1088, 1102, 1118, 1193, 1205, 1257, 1299, 1432, 1435, 1467, 1602, 1606, 1615, 3189, 3192, 3226, 3538, 3650
Zero-point energy: 2.840 eV
Entropy at 298.15 K (vibrations below 60 cm^-1 counted as 60): 385.4 J/(mol K)
Rotational constants (GHz): 2.729, 0.885, 0.773

15
NS(=O)(=O)c1ncccn1 C4H5N3O2S
N -1.6101 2.1368 0.8458
S -1.9271 0.7456 0.0703
O -2.3138 1.0793 -1.2572
O -2.7421 -0.0365 0.9322
C -0.3455 -0.0975 -0.0864
N 0.7464 0.6130 0.1625
C 1.9020 -0.0414 -0.0032
C 1.9445 -1.3648 -0.4071
C 0.7266 -1.9913 -0.6404
N -0.4363 -1.3611 -0.4816
H -0.9415 2.7141 0.3563
H -1.3625 1.9921 1.8140
H 2.8050 0.5200 0.1936
H 2.8801 -1.8862 -0.5353
H 0.6744 -3.0223 -0.9633

## CN(C)[C@@H]1C[C@@H](C(F)(F)F)OC1=O, C7H10F3NO2

Vibrational wavenumbers, cm⁻¹: 51, 60, 80, 101, 168, 196, 234, 244, 253, 281, 331, 370, 394, 417, 471, 522, 536, 588, 611, 651, 720, 784, 805, 834, 904, 988, 1006, 1047, 1071, 1109, 1124, 1126, 1157, 1168, 1196, 1210, 1230, 1237, 1310, 1312, 1320, 1328, 1359, 1402, 1436, 1446, 1474, 1489, 1500, 1507, 1519, 1533, 1856, 2995, 3006, 3072, 3088, 3089, 3099, 3117, 3124, 3128, 3155
Zero-point energy: 4.831 eV
Entropy at 298.15 K (vibrations below 60 cm^-1 counted as 60): 460.5 J/(mol K)
Rotational constants (GHz): 1.651, 0.493, 0.459

23
CN(C)[C@@H]1C[C@@H](C(F)(F)F)OC1=O C7H10F3NO2
C 0.6603 1.5887 -1.6583
N 0.9979 0.2171 -1.3049
C 2.4450 0.0514 -1.2332
C 0.3306 -0.2618 -0.1133
C -1.1573 -0.5466 -0.2927
C -1.7481 -0.2309 1.0808
C -1.8719 -1.4620 1.9613
F -0.7049 -2.1077 2.0698
F -2.2809 -1.1542 3.1865
F -2.7585 -2.3113 1.4316
O -0.8608 0.6879 1.7103
C 0.3567 0.6911 1.0857
O 1.2514 1.3837 1.4629
H 1.0558 2.3203 -0.9440
H -0.4193 1.7126 -1.7215
H 1.0745 1.8052 -2.6410
H 2.8717 0.2968 -2.2043
H 2.6794 -0.9883 -1.0110
H 2.9081 0.6892 -0.4733
H 0.8419 -1.1692 0.2117
H -1.3570 -1.5665 -0.6073
H -1.5816 0.1264 -1.0334
H -2.7331 0.2281 1.0377

## CN(C)[C@@H]1C[C@H](C(F)(F)F)OC1=O, C7H10F3NO2

Vibrational wavenumbers, cm⁻¹: 35, 57, 84, 104, 167, 195, 228, 241, 255, 284, 312, 360, 393, 409, 480, 511, 530, 584, 617, 656, 703, 746, 814, 849, 908, 979, 1015, 1069, 1073, 1122, 1123, 1133, 1166, 1184, 1197, 1206, 1232, 1234, 1308, 1314, 1327, 1334, 1358, 1403, 1443, 1449, 1476, 1490, 1500, 1509, 1519, 1533, 1856, 2998, 3005, 3040, 3075, 3086, 3091, 3100, 3122, 3130, 3161
Zero-point energy: 4.828 eV
Entropy at 298.15 K (vibrations below 60 cm^-1 counted as 60): 461.2 J/(mol K)
Rotational constants (GHz): 1.671, 0.471, 0.433

23
CN(C)[C@@H]1C[C@H](C(F)(F)F)OC1=O C7H10F3NO2
C 1.6347 0.0488 -2.3822
N 1.2849 0.4234 -1.0170
C 2.1781 -0.2238 -0.0653
C -0.1168 0.2241 -0.7338
C -0.6421 0.9725 0.4858
C -1.8302 0.1135 0.9048
C -2.0617 0.0896 2.4010
F -0.9939 -0.3496 3.0647
F -3.0933 -0.6836 2.7271
F -2.3269 1.3314 2.8254
O -1.5414 -1.2195 0.4881
C -0.5548 -1.2181 -0.4560
O -0.1474 -2.2273 -0.9442
H 0.9935 0.5840 -3.0813
H 2.6648 0.3466 -2.5700
H 1.5401 -1.0265 -2.5657
H 3.1950 0.1033 -0.2723
H 1.9364 0.0764 0.9525
H 2.1435 -1.3176 -0.1266
H -0.6800 0.5386 -1.6171
H -0.9270 1.9960 0.2666
H 0.1080 0.9805 1.2737
H -2.7633 0.4374 0.4417

## CC(=O)O[C@@H](CN)Cc1ccc(F)cc1, C11H14FNO2

Vibrational wavenumbers, cm⁻¹: 30, 41, 48, 62, 83, 95, 109, 179, 194, 245, 271, 300, 335, 352, 399, 423, 428, 451, 508, 555, 598, 617, 645, 656, 727, 785, 828, 836, 847, 861, 868, 912, 961, 973, 979, 984, 1028, 1036, 1056, 1072, 1082, 1116, 1148, 1177, 1204, 1219, 1235, 1262, 1283, 1317, 1322, 1330, 1345, 1383, 1406, 1415, 1440, 1451, 1481, 1488, 1492, 1508, 1552, 1643, 1657, 1659, 1796, 3003, 3065, 3068, 3083, 3090, 3126, 3141, 3176, 3181, 3183, 3214, 3214, 3509, 3595
Zero-point energy: 6.474 eV
Entropy at 298.15 K (vibrations below 60 cm^-1 counted as 60): 518.1 J/(mol K)
Rotational constants (GHz): 1.294, 0.281, 0.244

29
CC(=O)O[C@@H](CN)Cc1ccc(F)cc1 C11H14FNO2
C 3.9074 0.9433 -1.9262
C 2.5227 1.1469 -1.3876
O 2.0754 2.1933 -0.9937
O 1.8308 -0.0081 -1.3926
C 0.4860 0.0514 -0.8618
C -0.2639 -1.0893 -1.5173
N 0.3007 -2.3777 -1.1274
C 0.5437 -0.0273 0.6600
C -0.8242 0.1237 1.2650
C -1.3903 1.3899 1.4180
C -2.6705 1.5471 1.9369
C -3.3763 0.4146 2.2994
F -4.6156 0.5559 2.8030
C -2.8512 -0.8570 2.1650
C -1.5689 -0.9929 1.6433
H 4.3962 1.9046 -2.0349
H 3.8654 0.4260 -2.8815
H 4.4714 0.3197 -1.2347
H 0.0442 1.0007 -1.1648
H -0.2588 -0.9146 -2.5983
H -1.2996 -1.0479 -1.1798
H 1.2444 -2.4546 -1.4847
H -0.2312 -3.1300 -1.5418
H 1.1950 0.7722 1.0121
H 0.9796 -0.9845 0.9399
H -0.8194 2.2645 1.1325
H -3.1172 2.5218 2.0652
H -3.4365 -1.7130 2.4665
H -1.1393 -1.9785 1.5202

## C(=C\[C@@]12CCC[C@@H]1CNC2)/Oc1nnsn1, C10H14N4OS

Vibrational wavenumbers, cm⁻¹: 12, 43, 54, 76, 97, 180, 188, 204, 261, 288, 308, 331, 399, 405, 436, 540, 546, 547, 565, 613, 662, 687, 733, 752, 776, 824, 829, 852, 858, 879, 889, 910, 932, 958, 964, 974, 998, 1016, 1039, 1045, 1050, 1084, 1110, 1118, 1134, 1181, 1190, 1215, 1232, 1241, 1269, 1296, 1310, 1319, 1330, 1335, 1340, 1349, 1355, 1370, 1380, 1390, 1463, 1494, 1496, 1500, 1507, 1516, 1547, 1725, 3018, 3024, 3034, 3040, 3046, 3066, 3100, 3100, 3104, 3105, 3107, 3147, 3240, 3498
Zero-point energy: 6.642 eV
Entropy at 298.15 K (vibrations below 60 cm^-1 counted as 60): 495.6 J/(mol K)
Rotational constants (GHz): 1.371, 0.187, 0.179

30
C(=C\[C@@]12CCC[C@@H]1CNC2)/Oc1nnsn1 C10H14N4OS
C 0.5789 1.6906 -0.3714
C 0.9763 0.4557 -0.0936
C 0.1410 -0.6332 0.5041
C -1.3248 -0.2442 0.7565
C -2.0624 -0.6692 -0.5084
C -1.4478 -2.0410 -0.7746
C 0.0478 -1.8686 -0.4643
C 0.6716 -3.0217 0.3383
N 0.5463 -2.6668 1.7542
C 0.8141 -1.2314 1.7634
O 1.4827 2.5544 -0.9812
C 1.1635 3.8408 -1.0287
N 2.0436 4.6598 -1.6931
N 1.6276 5.8794 -1.6716
S 0.1916 5.9623 -0.8477
N 0.0909 4.3811 -0.4980
H -0.3993 2.1072 -0.1954
H 2.0016 0.1963 -0.3393
H -1.7024 -0.8369 1.5950
H -1.4525 0.8024 1.0286
H -1.8290 0.0138 -1.3278
H -3.1447 -0.6960 -0.3893
H -1.6216 -2.4118 -1.7834
H -1.8837 -2.7656 -0.0796
H 0.6021 -1.6783 -1.3839
H 1.7360 -3.1082 0.1113
H 0.2052 -3.9847 0.1362
H -0.4092 -2.8288 2.0523
H 0.4602 -0.7677 2.6832
H 1.8963 -1.0898 1.7082